Computed conformers (gas phase, atoms numbered as in the SMILES, hydrogens last, ±0.1 kcal/mol)

**C[C@@H](c1cnccn1)[C@]12CCN[C@@H]1CSC2**

| conformer | shape | ΔE (kcal/mol) |
| --- | --- | --- |
| 1 | C1-C2-C3-C4 -124°; C1-C2-C9-C10 -67° | 0.00 |
| 2 | C1-C2-C3-C4 38°; C1-C2-C9-C10 -76°; hydrogen bond N12-H···N8 2.25 Å | 0.83 |
| 3 | C1-C2-C3-C4 -111°; C1-C2-C9-C10 -167° | 1.90 |
| 4 | C1-C2-C3-C4 -112°; C1-C2-C9-C10 -170° | 3.03 |
| 5 | C1-C2-C3-C4 38°; C1-C2-C9-C10 149° | 3.70 |

**C[C@@H](c1cnccn1)[C@]12CCN[C@H]1CSC2**

| conformer | shape | ΔE (kcal/mol) |
| --- | --- | --- |
| 1 | C1-C2-C3-C4 -124°; C1-C2-C9-C10 54° | 0.00 |
| 2 | C1-C2-C3-C4 50°; C1-C2-C9-C10 172° | 0.66 |
| 3 | C1-C2-C3-C4 -124°; C1-C2-C9-C10 -48° | 0.67 |
| 4 | C1-C2-C3-C4 40°; C1-C2-C9-C10 50° | 1.04 |
| 5 | C1-C2-C3-C4 38°; C1-C2-C9-C10 -55° | 2.17 |

**C#C[C@@H](C=C)OC/C=C/Br**

| conformer | shape | ΔE (kcal/mol) |
| --- | --- | --- |
| 1 | C2-C3-C4-C5 -4°; C2-C3-O6-C7 67°; C3-O6-C7-C8 179°; O6-C7-C8-C9 2° | 0.00 |
| 2 | C2-C3-C4-C5 -1°; C2-C3-O6-C7 -60°; C3-O6-C7-C8 -176°; O6-C7-C8-C9 0° | 0.03 |
| 3 | C2-C3-C4-C5 -116°; C2-C3-O6-C7 63°; C3-O6-C7-C8 177°; O6-C7-C8-C9 -1° | 0.32 |
| 4 | C2-C3-C4-C5 -2°; C2-C3-O6-C7 -62°; C3-O6-C7-C8 175°; O6-C7-C8-C9 123° | 0.40 |
| 5 | C2-C3-C4-C5 138°; C2-C3-O6-C7 -50°; C3-O6-C7-C8 -164°; O6-C7-C8-C9 3° | 0.90 |

**C#C[C@@H](C=C)OC/C=C\Br**

| conformer | shape | ΔE (kcal/mol) |
| --- | --- | --- |
| 1 | C2-C3-C4-C5 -6°; C2-C3-O6-C7 66°; C3-O6-C7-C8 178°; O6-C7-C8-C9 -157° | 0.00 |
| 2 | C2-C3-C4-C5 -1°; C2-C3-O6-C7 -62°; C3-O6-C7-C8 180°; O6-C7-C8-C9 149° | 0.00 |
| 3 | C2-C3-C4-C5 -4°; C2-C3-O6-C7 -62°; C3-O6-C7-C8 178°; O6-C7-C8-C9 143° | 0.01 |
| 4 | C2-C3-C4-C5 126°; C2-C3-O6-C7 66°; C3-O6-C7-C8 179°; O6-C7-C8-C9 -153° | 0.32 |
| 5 | C2-C3-C4-C5 139°; C2-C3-O6-C7 -51°; C3-O6-C7-C8 -166°; O6-C7-C8-C9 130° | 0.94 |

**O=C(Nc1cccnc1)[C@@H]1CC[C@@H](S(=O)(=O)c2nncs2)CCN1**

| conformer | shape | ΔE (kcal/mol) |
| --- | --- | --- |
| 1 | O1-C2-N3-C4 -1°; C2-N3-C4-C5 3°; O1-C2-C10-C11 -45°; C12-C13-S14-O15 47°; C13-S14-C17-N18 -41°; hydrogen bond N3-H···N24 2.06 Å | 0.00 |
| 2 | O1-C2-N3-C4 0°; C2-N3-C4-C5 0°; O1-C2-C10-C11 -67°; C12-C13-S14-O15 -54°; C13-S14-C17-N18 60°; hydrogen bond N3-H···N24 2.05 Å | 1.36 |
| 3 | O1-C2-N3-C4 0°; C2-N3-C4-C5 -178°; O1-C2-C10-C11 -36°; C12-C13-S14-O15 -179°; C13-S14-C17-N18 -41°; hydrogen bond N3-H···N24 2.07 Å | 1.49 |
| 4 | O1-C2-N3-C4 -1°; C2-N3-C4-C5 -1°; O1-C2-C10-C11 -27°; C12-C13-S14-O15 80°; C13-S14-C17-N18 40°; hydrogen bond N3-H···N24 2.10 Å | 2.04 |
| 5 | O1-C2-N3-C4 -1°; C2-N3-C4-C5 1°; O1-C2-C10-C11 122°; C12-C13-S14-O15 75°; C13-S14-C17-N18 36°; hydrogen bond N24-H···O1 2.08 Å | 3.74 |

**CC(=O)CC(O)(O)CCl**

| conformer | shape | ΔE (kcal/mol) |
| --- | --- | --- |
| 1 | C1-C2-C4-C5 122°; C2-C4-C5-O6 64°; C4-C5-O6-H15 -43°; C4-C5-O7-H16 180°; C4-C5-C8-Cl9 174°; hydrogen bond O6-H···O3 1.95 Å | 0.00 |
| 2 | C1-C2-C4-C5 126°; C2-C4-C5-O6 60°; C4-C5-O6-H15 -36°; C4-C5-O7-H16 155°; C4-C5-C8-Cl9 -58°; hydrogen bond O6-H···O3 1.89 Å | 0.07 |
| 3 | C1-C2-C4-C5 178°; C2-C4-C5-O6 -62°; C4-C5-O6-H15 64°; C4-C5-O7-H16 -58°; C4-C5-C8-Cl9 -55°; hydrogen bond O6-H···O3 2.17 Å; hydrogen bond O7-H···O3 2.16 Å | 1.29 |
| 4 | C1-C2-C4-C5 -158°; C2-C4-C5-O6 -177°; C4-C5-O6-H15 165°; C4-C5-O7-H16 51°; C4-C5-C8-Cl9 53°; hydrogen bond O7-H···O3 1.97 Å | 1.43 |
| 5 | C1-C2-C4-C5 -175°; C2-C4-C5-O6 -55°; C4-C5-O6-H15 59°; C4-C5-O7-H16 -179°; C4-C5-C8-Cl9 173°; hydrogen bond O6-H···O3 2.04 Å | 1.99 |